Geometry and vibrations of COC(=O)c1cc(CO)cc(S)n1, C8H9NO3S, calculated (isolated molecules, Å, at the energy minimum)

22
C8H9NO3S
C -1.803 0.124 0.255
C 0.549 0.095 -0.166
C -0.722 0.486 -0.551
O 1.550 1.099 -2.078
H -3.310 0.537 -1.198
O -4.211 -0.203 0.523
H 1.410 -1.940 2.947
C -1.549 -0.614 1.397
O 2.877 0.104 -0.566
H -3.353 1.582 0.215
H 4.038 1.549 -1.504
N 0.812 -0.621 0.934
H -4.200 -1.089 0.157
S 0.088 -1.909 3.141
H -0.848 1.053 -1.462
H 3.900 0.010 -2.370
C 1.698 0.490 -1.045
C -0.224 -0.962 1.689
C -3.201 0.553 -0.110
C 3.991 0.469 -1.389
H -2.357 -0.912 2.049
H 4.866 0.098 -0.869

Harmonic vibrations (cm^-1): 33, 49, 100, 114, 143, 159, 166, 196, 214, 264, 276, 297, 318, 360, 393, 440, 508, 541, 550, 631, 731, 766, 801, 884, 886, 901, 929, 940, 994, 1004, 1033, 1097, 1137, 1184, 1185, 1216, 1218, 1250, 1280, 1347, 1383, 1408, 1446, 1459, 1485, 1497, 1502, 1507, 1602, 1645, 1773, 2718, 3032, 3066, 3092, 3148, 3183, 3204, 3207, 3840
Zero-point energy: 102.5 kcal/mol
Entropy at 298.15 K (vibrations below 60 cm^-1 counted as 60): 480.2 J/(mol K)
Rotational constants (GHz): 0.910, 0.453, 0.304